A distorted molecule: computed positions (Å) and forces (kcal/mol/Å, ±0.2); atoms in the order of the SMILES, hydrogens last

N#CCc1cccnc1[N+](=O)[O-]

Energy above the relaxed shape: 14.1 kcal/mol

17
positions, forces
N 3.336 0.818 -1.314 257.2 -44.1 -213.5
C 2.526 0.957 -0.641 -257.8 43.9 213.3
C 1.390 1.140 0.261 0.8 0.1 0.1
C 0.254 0.193 -0.057 0.1 0.0 0.3
C 0.201 -0.519 -1.254 0.1 0.4 0.4
C -0.871 -1.360 -1.513 -0.3 -0.5 -0.6
C -1.867 -1.491 -0.556 0.6 0.7 0.4
N -1.828 -0.846 0.611 -0.1 -0.2 -0.1
C -0.808 -0.044 0.816 0.5 0.0 -0.4
N -0.842 0.638 2.131 0.1 0.5 -1.0
O -0.498 1.816 2.139 -0.2 -0.1 0.3
O -1.196 -0.008 3.093 -0.2 -0.3 0.9
H 1.735 1.005 1.285 -0.4 0.0 -0.3
H 1.047 2.170 0.189 0.0 -0.2 0.3
H 1.001 -0.413 -1.973 -0.1 0.0 -0.1
H -0.930 -1.911 -2.440 0.1 0.1 0.2
H -2.721 -2.133 -0.715 -0.4 -0.3 -0.1